# Computed electron affinities of radicals (isolated molecules, 298.15 K, ±0.02 eV)

radical: anion, electron affinity (eV)
O=C([CH]Cc1ccccc1)OC[N+](=O)[O-]: O=C([CH-]Cc1ccccc1)OC[N+](=O)[O-], 2.457
CC(Br)=C[CH]C(=O)O: CC(Br)=C[CH-]C(=O)O, 2.027
CC(Br)=CCC([O])=O: CC(Br)=CCC(=O)[O-], 3.637
[NH]C=CC=Nc1ccc(Cl)cc1: [NH-]C=CC=Nc1ccc(Cl)cc1, 2.452
CC[CH]C(=O)OO: CC[CH-]C(=O)OO, 2.087
CCCC(=O)O[O]: CCCC(=O)O[O-], 2.409
NCB([O])O: NCB([O-])O, 2.896
[CH2]S(=O)(=O)CC(=O)C[N+](=O)[O-]: [CH2-]S(=O)(=O)CC(=O)C[N+](=O)[O-], 3.043
CS(=O)(=O)[CH]C(=O)C[N+](=O)[O-]: CS(=O)(=O)[CH-]C(=O)C[N+](=O)[O-], 3.727
N[N]c1ncc(CO)c(S(N)(=O)=O)c1NC(=O)c1ccccc1: N[N-]c1ncc(CO)c(S(N)(=O)=O)c1NC(=O)c1ccccc1, 2.299
[NH]S(=O)(=O)c1c(CO)cnc(NN)c1NC(=O)c1ccccc1: [NH-]S(=O)(=O)c1c(CO)cnc(NN)c1NC(=O)c1ccccc1, 4.458
NNc1ncc(CO)c(S(N)(=O)=O)c1[N]C(=O)c1ccccc1: NNc1ncc(CO)c(S(N)(=O)=O)c1[N-]C(=O)c1ccccc1, 3.517
O=C1[N]C(=O)C(C2CO2)N1: O=C1[N-]C(=O)C(C2CO2)N1, 4.195
O=C1N[C](C2CO2)C(=O)N1: O=c1[nH]c(=O)[c-](C2CO2)[nH]1, 1.988
O=C1[N]C(C2CO2)C(=O)N1: O=C1[N-]C(C2CO2)C(=O)N1, 3.398
[O]CCc1ccnnc1: [O-]CCc1ccnnc1, 2.540
COC1=C[N]C(OC)=C1: COc1c[n-]c(OC)c1, 1.578